## Computed bond dissociation enthalpies (gas phase, 298.15 K, machine-learned potential, ±3 kJ/mol)

### C[Si](C)(C)ON=C(C=O)OCc1nnsc1C(F)(F)F

| bond | radicals formed | bond dissociation enthalpy (kJ/mol) |
| --- | --- | --- |
| C-O | C[Si](C)(C)ON=C([O])C=O + [CH2]c1nnsc1C(F)(F)F | 229 |
| N-O | C[Si](C)(C)[O] + [N]=C(C=O)OCc1nnsc1C(F)(F)F | 275 |
| C-H | C[Si](C)(C)ON=C(C=O)O[CH]c1nnsc1C(F)(F)F + [H] (hydrogen atom) | 367 |
| C-C | C[Si](C)(C)ON=[C]OCc1nnsc1C(F)(F)F + [CH]=O (formyl radical) | 376 |
| C-H | C[Si](C)(C)ON=C([C]=O)OCc1nnsc1C(F)(F)F + [H] (hydrogen atom) | 388 |
| C-Si | [CH3] (methyl radical) + C[Si](C)ON=C(C=O)OCc1nnsc1C(F)(F)F | 400 |
| C-O | C[Si](C)(C)ON=[C]C=O + [O]Cc1nnsc1C(F)(F)F | 416 |
| O-Si | C[Si](C)C + [O]N=C(C=O)OCc1nnsc1C(F)(F)F | 425 |
| C-H | [CH2][Si](C)(C)ON=C(C=O)OCc1nnsc1C(F)(F)F + [H] (hydrogen atom) | 426 |
| C-C | [CH2]OC(C=O)=NO[Si](C)(C)C + FC(F)(F)c1[c]nns1 | 453 |
| C-C | C[Si](C)(C)ON=C(C=O)OCc1[c]snn1 + F[C](F)F | 466 |
| C-F | C[Si](C)(C)ON=C(C=O)OCc1nnsc1[C](F)F + [F] (fluorine atom) | 487 |

### C[Si](C)(C)c1c(CCCc2ccncn2)cccc1S(C)(=O)=O

| bond | radicals formed | bond dissociation enthalpy (kJ/mol) |
| --- | --- | --- |
| C-S | C[Si](C)(C)c1c(CCCc2ccncn2)cccc1[S](=O)=O + [CH3] (methyl radical) | 284 |
| C-S | C[Si](C)(C)c1[c]cccc1CCCc1ccncn1 + C[S](=O)=O | 311 |
| C-C | [CH2]c1cccc(S(C)(=O)=O)c1[Si](C)(C)C + [CH2]Cc1ccncn1 | 343 |
| C-C | [CH2]Cc1cccc(S(C)(=O)=O)c1[Si](C)(C)C + [CH2]c1ccncn1 | 348 |
| C-Si | [CH3] (methyl radical) + C[Si](C)c1c(CCCc2ccncn2)cccc1S(C)(=O)=O | 359 |
| C-H | C[Si](C)(C)c1c([CH]CCc2ccncn2)cccc1S(C)(=O)=O + [H] (hydrogen atom) | 374 |
| C-H | C[Si](C)(C)c1c(CC[CH]c2ccncn2)cccc1S(C)(=O)=O + [H] (hydrogen atom) | 377 |
| C-Si | C[Si](C)C + CS(=O)(=O)c1[c]c(CCCc2ccncn2)ccc1 | 395 |
| C-C | C[Si](C)(C)c1[c]cccc1S(C)(=O)=O + [CH2]CCc1ccncn1 | 399 |
| C-H | C[Si](C)(C)c1c(C[CH]Cc2ccncn2)cccc1S(C)(=O)=O + [H] (hydrogen atom) | 414 |
| C-H | [CH2][Si](C)(C)c1c(CCCc2ccncn2)cccc1S(C)(=O)=O + [H] (hydrogen atom) | 414 |
| C-H | [CH2]S(=O)(=O)c1cccc(CCCc2ccncn2)c1[Si](C)(C)C + [H] (hydrogen atom) | 432 |
| C-C | [CH2]CCc1cccc(S(C)(=O)=O)c1[Si](C)(C)C + [c]1ccncn1 | 433 |
| C-H | C[Si](C)(C)c1c(CCCc2c[c]ncn2)cccc1S(C)(=O)=O + [H] (hydrogen atom) | 451 |
| C-H | C[Si](C)(C)c1c(CCCc2ccn[c]n2)cccc1S(C)(=O)=O + [H] (hydrogen atom) | 453 |
| C-H | C[Si](C)(C)c1c(S(C)(=O)=O)[c]ccc1CCCc1ccncn1 + [H] (hydrogen atom) | 465 |
| C-H | C[Si](C)(C)c1c(CCCc2ccncn2)[c]ccc1S(C)(=O)=O + [H] (hydrogen atom) | 467 |
| C-H | C[Si](C)(C)c1c(CCCc2ccncn2)c[c]cc1S(C)(=O)=O + [H] (hydrogen atom) | 473 |
| C-H | C[Si](C)(C)c1c(CCCc2[c]cncn2)cccc1S(C)(=O)=O + [H] (hydrogen atom) | 476 |